# Conformers, calculated (isolated molecules, atoms numbered as in the SMILES, hydrogens last, from a machine-learned potential, ±0.1 kcal/mol)

## CC(=O)[C@@]1(C(F)(F)F)NC[C@]2(F)S[C@@](C=O)(CN)[C@H](N)[C@H]12

| conformer | shape | ΔE (kcal/mol) |
| --- | --- | --- |
| 1 | C1-C2-C4-C5 77°; C2-C4-C5-F6 168°; S13-C14-C15-O16 173°; S13-C14-C17-N18 58°; C14-C17-N18-H31 -70°; hydrogen bond N20-H···N9 2.21 Å | 0.00 |
| 2 | C1-C2-C4-C5 65°; C2-C4-C5-F6 47°; S13-C14-C15-O16 -167°; S13-C14-C17-N18 -59°; C14-C17-N18-H31 -166°; hydrogen bond N20-H···N9 2.29 Å | 0.68 |
| 3 | C1-C2-C4-C5 66°; C2-C4-C5-F6 169°; S13-C14-C15-O16 20°; S13-C14-C17-N18 58°; C14-C17-N18-H31 -66° | 0.78 |
| 4 | C1-C2-C4-C5 -103°; C2-C4-C5-F6 -77°; S13-C14-C15-O16 -113°; S13-C14-C17-N18 -176°; C14-C17-N18-H31 160°; hydrogen bond N20-H···O16 2.00 Å | 2.74 |
| 5 | C1-C2-C4-C5 -103°; C2-C4-C5-F6 162°; S13-C14-C15-O16 -140°; S13-C14-C17-N18 173°; C14-C17-N18-H31 69°; hydrogen bond N20-H···O16 2.16 Å | 2.86 |

## CC(=O)[C@@]1(C(F)F)[C@@H](NO)CC[C@@]2(C#N)CCCCC[C@@]21C#N

| conformer | shape | ΔE (kcal/mol) |
| --- | --- | --- |
| 1 | C1-C2-C4-C5 -59°; C2-C4-C5-F6 82°; C4-C8-N9-O10 98°; C8-N9-O10-H30 -112°; C2 on C4 equatorial; C5 on C4 axial; N9 on C8 axial; C14 on C13 axial; C16 on C13 equatorial; C20 on C21 equatorial; C22 on C21 axial; hydrogen bond O10-H···N23 2.23 Å | 0.00 |
| 2 | C1-C2-C4-C5 -55°; C2-C4-C5-F6 -172°; C4-C8-N9-O10 -175°; C8-N9-O10-H30 130°; C2 on C4 equatorial; C5 on C4 axial; N9 on C8 axial; C14 on C13 axial; C16 on C13 equatorial; C20 on C21 equatorial; C22 on C21 axial | 0.93 |
| 3 | C1-C2-C4-C5 -58°; C2-C4-C5-F6 78°; C4-C8-N9-O10 -173°; C8-N9-O10-H30 127°; C2 on C4 equatorial; C5 on C4 axial; N9 on C8 axial; C14 on C13 axial; C16 on C13 equatorial; C20 on C21 equatorial; C22 on C21 axial | 0.94 |
| 4 | C1-C2-C4-C5 -55°; C2-C4-C5-F6 80°; C4-C8-N9-O10 -55°; C8-N9-O10-H30 95°; C2 on C4 equatorial; C5 on C4 axial; N9 on C8 axial; C14 on C13 axial; C16 on C13 equatorial; C20 on C21 equatorial; C22 on C21 axial | 1.07 |
| 5 | C1-C2-C4-C5 -54°; C2-C4-C5-F6 -169°; C4-C8-N9-O10 -60°; C8-N9-O10-H30 121°; C2 on C4 equatorial; C5 on C4 axial; N9 on C8 axial; C14 on C13 axial; C16 on C13 equatorial; C20 on C21 equatorial; C22 on C21 axial | 1.21 |

## CC(=O)[C@@]1(C(F)F)[C@@H](NO)CC[C@@]2(C#N)CCCCC[C@]21C#N

| conformer | shape | ΔE (kcal/mol) |
| --- | --- | --- |
| 1 | C1-C2-C4-C5 77°; C2-C4-C5-F6 61°; C4-C8-N9-O10 -170°; C8-N9-O10-H30 -131°; C2 on C4 equatorial; C5 on C4 axial; N9 on C8 axial; C14 on C13 axial; C16 on C13 equatorial; C20 on C21 axial; C22 on C21 equatorial; hydrogen bond N9-H···O3 2.08 Å | 0.00 |
| 2 | C1-C2-C4-C5 -5°; C2-C4-C5-F6 -64°; C4-C8-N9-O10 53°; C8-N9-O10-H30 120° | 1.27 |
| 3 | C1-C2-C4-C5 65°; C2-C4-C5-F6 159°; C4-C8-N9-O10 -175°; C8-N9-O10-H30 61°; C2 on C4 equatorial; C5 on C4 axial; N9 on C8 axial; C14 on C13 axial; C16 on C13 equatorial; C20 on C21 axial; C22 on C21 equatorial; hydrogen bond N9-H···O3 1.96 Å | 2.59 |
| 4 | C1-C2-C4-C5 -38°; C2-C4-C5-F6 -168°; C4-C8-N9-O10 85°; C8-N9-O10-H30 -139° | 3.39 |
| 5 | C1-C2-C4-C5 6°; C2-C4-C5-F6 47°; C4-C8-N9-O10 51°; C8-N9-O10-H30 117° | 3.70 |

## CC(=O)[C@@]1(C(F)F)[C@@H](NO)CC[C@]2(C#N)CCCCC[C@]21C#N

| conformer | shape | ΔE (kcal/mol) |
| --- | --- | --- |
| 1 | C1-C2-C4-C5 62°; C2-C4-C5-F6 -87°; C4-C8-N9-O10 -79°; C8-N9-O10-H30 -119°; C2 on C4 axial; C5 on C4 equatorial; N9 on C8 equatorial; C14 on C13 axial; C16 on C13 equatorial; C20 on C21 equatorial; C22 on C21 axial; hydrogen bond N9-H···O3 2.18 Å | 0.00 |
| 2 | C1-C2-C4-C5 -126°; C2-C4-C5-F6 48°; C4-C8-N9-O10 -164°; C8-N9-O10-H30 -128°; C2 on C4 axial; C5 on C4 equatorial; N9 on C8 equatorial; C14 on C13 axial; C16 on C13 equatorial; C20 on C21 equatorial; C22 on C21 axial | 0.47 |
| 3 | C1-C2-C4-C5 9°; C2-C4-C5-F6 158°; C4-C8-N9-O10 42°; C8-N9-O10-H30 112°; C2 on C4 axial; C5 on C4 equatorial; N9 on C8 equatorial; C14 on C13 axial; C16 on C13 equatorial; C20 on C21 equatorial; C22 on C21 axial | 3.36 |
| 4 | C1-C2-C4-C5 52°; C2-C4-C5-F6 58°; C4-C8-N9-O10 172°; C8-N9-O10-H30 -120°; hydrogen bond N9-H···O3 2.03 Å; hydrogen bond O10-H···N15 2.20 Å | 3.68 |
| 5 | C1-C2-C4-C5 54°; C2-C4-C5-F6 31°; C4-C8-N9-O10 -80°; C8-N9-O10-H30 -119°; C2 on C4 axial; C5 on C4 equatorial; N9 on C8 equatorial; C14 on C13 axial; C16 on C13 equatorial; C20 on C21 equatorial; C22 on C21 axial; hydrogen bond N9-H···O3 2.24 Å | 4.71 |